Computed isomers of C9H11FO3 (isolated molecules, 298.15 K, ±0.6 kcal/mol):

{"isomer": "CC(=O)O[C@H](CF)Cc1ccco1", "relative_enthalpy_kcal_per_mol": 9.1}
{"isomer": "FCOCOCOc1ccccc1", "relative_enthalpy_kcal_per_mol": 23.3}
{"isomer": "C[C@H](CF)OC(=O)Cc1ccco1", "relative_enthalpy_kcal_per_mol": 11.3}
{"isomer": "CO[C@](O)(CO)c1ccc(F)cc1", "relative_enthalpy_kcal_per_mol": 8.5}
{"isomer": "C[C@H](Cc1ccco1)OC(=O)CF", "relative_enthalpy_kcal_per_mol": 13.0}
{"isomer": "COC(O)(O)Cc1ccc(F)cc1", "relative_enthalpy_kcal_per_mol": 0.0}